Distorted molecules, calculated positions (Å), relaxed positions (Å), forces (eV/Å, ±0.009) and work on the way back, half of force times distance (eV). Atoms in the order of the SMILES, hydrogens last

C[S@@](=O)/C=C/C(=O)CCC(=O)O

atom,x (Å),y (Å),z (Å),x0 (Å),y0 (Å),z0 (Å),Fx (eV/Å),Fy (eV/Å),Fz (eV/Å),work (eV)
C1,2.075,0.705,-3.506,2.009,0.732,-3.588,0.910,-1.745,-3.693,0.098
S2,2.860,1.092,-1.995,2.822,1.140,-2.036,1.251,-5.696,-0.257,-0.155
O3,2.463,2.404,-1.800,2.454,2.532,-1.701,-1.429,6.629,1.608,0.510
C4,1.802,0.010,-0.916,1.826,0.070,-1.039,5.120,-0.208,-6.311,0.443
C5,1.057,0.574,-0.116,1.067,0.588,-0.076,-3.915,2.074,5.400,0.103
C6,0.219,-0.371,0.799,0.250,-0.287,0.807,0.796,8.962,-0.856,0.385
O7,0.283,-1.493,0.683,0.331,-1.497,0.763,0.074,-7.702,-0.247,0.007
C8,-0.616,0.446,1.700,-0.673,0.422,1.769,2.059,-5.519,7.050,0.251
C9,-1.628,-0.522,2.460,-1.596,-0.536,2.486,1.618,-1.707,1.281,0.054
C10,-2.642,-1.256,1.517,-2.590,-1.150,1.539,2.291,5.123,0.855,0.340
O11,-2.843,-0.713,0.435,-2.805,-0.777,0.415,-0.682,-2.316,0.821,0.053
O12,-3.282,-2.201,2.173,-3.254,-2.173,2.108,-0.456,-0.502,-1.409,0.032
H13,2.459,1.405,-4.362,2.503,1.316,-4.361,0.471,-1.636,1.545,0.084
H14,2.074,-0.428,-3.801,2.125,-0.331,-3.788,0.398,2.127,0.420,0.116
H15,1.089,1.041,-3.606,0.960,1.008,-3.508,-1.925,0.253,1.081,0.173
H16,1.963,-0.955,-1.272,1.907,-0.997,-1.206,-0.295,-1.893,0.354,0.060
H17,1.090,1.669,0.054,1.031,1.665,0.052,-0.203,-0.739,-0.255,0.008
H18,-1.166,1.051,1.214,-1.238,1.169,1.211,-3.367,4.839,-3.573,0.412
H19,0.018,0.946,2.560,-0.048,0.968,2.480,-1.058,-0.710,-2.043,0.109
H20,-1.000,-1.411,2.957,-1.042,-1.341,2.966,-1.282,2.058,-0.762,0.096
H21,-2.142,0.052,3.299,-2.163,-0.024,3.264,0.357,-0.971,-1.182,0.054
H22,-3.885,-2.496,1.483,-3.874,-2.497,1.443,-0.734,-0.720,0.176,-0.007

Sum of the work: 3.226 eV. Energy above the relaxed shape: 3.194 eV

C=C/C=C(/CCl)C(=O)S

atom,x (Å),y (Å),z (Å),x0 (Å),y0 (Å),z0 (Å),Fx (eV/Å),Fy (eV/Å),Fz (eV/Å),work (eV)
C1,-1.244,-1.907,2.036,-1.270,-1.904,2.053,-1.021,0.900,1.009,0.023
C2,-0.963,-0.769,1.349,-0.976,-0.787,1.373,-0.445,-1.276,1.377,0.031
C3,-0.010,-0.753,0.301,-0.034,-0.820,0.272,0.275,-5.401,0.705,0.167
C4,0.377,0.168,-0.505,0.373,0.198,-0.518,1.075,3.639,-2.202,0.067
C5,1.397,-0.071,-1.585,1.386,-0.059,-1.584,-0.607,0.861,-0.025,0.008
Cl6,0.666,0.054,-3.219,0.638,0.007,-3.215,-0.193,-0.050,-0.083,0.004
C7,-0.157,1.561,-0.332,-0.153,1.581,-0.348,-0.896,0.927,-0.091,0.008
O8,-1.226,1.866,0.178,-1.200,1.857,0.184,1.296,-0.619,-0.441,0.018
S9,0.918,2.869,-0.995,0.936,2.861,-0.972,0.399,-0.995,-0.084,0.007
H10,-0.812,-2.870,1.821,-0.817,-2.854,1.795,0.194,-0.034,-0.195,0.002
H11,-1.971,-1.881,2.908,-1.968,-1.893,2.876,0.986,0.004,-1.325,0.023
H12,-1.439,0.131,1.630,-1.443,0.151,1.625,-0.403,0.724,0.186,0.008
H13,0.438,-1.798,0.092,0.412,-1.791,0.079,-0.608,1.609,0.428,0.011
H14,1.789,-1.056,-1.524,1.810,-1.051,-1.477,0.421,-0.716,0.188,0.007
H15,2.189,0.674,-1.608,2.189,0.673,-1.591,0.074,-0.134,0.265,0.002
H16,0.148,3.824,-0.542,0.119,3.832,-0.554,-0.548,0.561,0.288,0.008

Sum of the work: 0.394 eV. Energy above the relaxed shape: 0.397 eV

CC(=O)Nc1cccc(C2CCC2)c1

atom,x (Å),y (Å),z (Å),x0 (Å),y0 (Å),z0 (Å),Fx (eV/Å),Fy (eV/Å),Fz (eV/Å),work (eV)
C1,0.903,-1.583,4.201,0.948,-1.595,4.209,3.394,4.878,1.367,0.053
C2,0.855,-0.977,2.848,0.787,-1.052,2.807,-4.149,-2.451,-1.281,0.259
O3,1.717,-0.624,2.148,1.710,-0.550,2.195,3.362,1.739,-0.982,0.029
N4,-0.454,-1.202,2.243,-0.488,-1.161,2.319,-3.573,-2.569,7.056,0.276
C5,-1.099,-0.788,1.135,-1.002,-0.728,1.083,5.112,3.053,-5.090,0.472
C6,-2.437,-0.909,0.758,-2.364,-0.944,0.853,1.544,-0.823,3.037,0.215
C7,-2.943,-0.424,-0.435,-2.934,-0.543,-0.343,2.259,-0.745,0.959,0.099
C8,-2.128,0.086,-1.425,-2.156,0.073,-1.319,5.413,-1.977,8.714,0.399
C9,-0.709,0.270,-1.238,-0.798,0.289,-1.100,-4.232,-3.851,8.863,0.763
C10,0.031,0.956,-2.104,0.049,0.946,-2.145,3.098,3.856,-6.872,0.149
C11,0.918,2.331,-1.840,0.902,2.189,-1.782,5.996,-13.452,4.544,1.039
C12,1.957,1.635,-2.720,1.982,1.676,-2.757,4.674,5.368,-2.970,0.223
C13,1.427,0.353,-2.486,1.363,0.270,-2.615,-2.934,-5.914,-3.953,0.594
C14,-0.085,-0.184,0.165,-0.222,-0.114,0.108,-5.043,0.997,-3.816,0.489
H15,1.953,-1.713,4.511,2.006,-1.722,4.408,-0.031,0.339,-0.553,0.026
H16,0.590,-0.794,4.930,0.539,-0.882,4.925,-0.684,-1.311,-0.306,0.076
H17,0.594,-2.526,4.204,0.433,-2.545,4.338,-2.494,-3.517,0.410,0.262
H18,-1.238,-1.604,3.085,-1.155,-1.598,2.930,2.995,1.528,-3.162,0.374
H19,-2.865,-1.442,1.656,-2.970,-1.424,1.611,-1.145,0.638,-1.569,0.101
H20,-3.931,-0.612,-0.559,-3.988,-0.712,-0.517,-2.875,-0.177,-0.835,0.073
H21,-2.448,0.293,-2.255,-2.604,0.384,-2.253,-3.706,2.422,-8.750,0.391
H22,-0.676,1.207,-3.207,-0.566,1.176,-3.017,2.226,-0.754,3.024,0.421
H23,1.353,2.120,-0.733,1.245,2.126,-0.750,-1.267,1.038,-2.151,0.090
H24,0.481,3.100,-1.923,0.463,3.169,-1.957,-5.429,10.768,-1.530,0.446
H25,2.001,2.080,-3.804,1.831,2.073,-3.760,-0.862,-1.233,1.554,0.112
H26,3.092,1.782,-2.519,3.025,1.805,-2.476,-1.790,-0.127,0.427,0.068
H27,1.228,-0.450,-3.554,1.313,-0.371,-3.494,0.926,2.299,2.972,0.219
H28,1.926,-0.341,-1.791,1.823,-0.280,-1.795,-0.438,0.699,0.156,0.044
H29,0.936,0.171,0.260,0.826,0.044,0.300,-0.350,-0.720,0.740,0.080

Sum of the work: 7.843 eV. Energy above the relaxed shape: 8.123 eV